Computed forces (±0.00018 hartree/bohr), one bond to hydrogen stretched or pressed. Atoms in the order of the SMILES, hydrogens last

| molecule | bond | relaxed length (bohr) | length (bohr) | force on H, away from its neighbour (hartree/bohr) | energy above the relaxed shape (hartree) |
| --- | --- | --- | --- | --- | --- |
| NC[C@@H]1C=CCC[C@@H]1B(O)O | N1–H13 | 1.915 | 1.685 | 0.1535 | 0.0154 |